Vibrations (computed, isolated molecules, harmonic):

CC(C)[C@H]1CC[C@H]2[C@@H]3CCCCN[C@H]3CC[C@@H](C)[C@@H]2SC1, C19H35NS:

Frequencies (harmonic, cm-1): 41, 48, 64, 70, 78, 126, 148, 155, 185, 196, 216, 226, 229, 244, 251, 260, 275, 288, 296, 308, 320, 352, 364, 371, 378, 395, 407, 414, 442, 445, 463, 516, 539, 563, 571, 585, 627, 746, 753, 765, 791, 800, 808, 822, 847, 862, 872, 905, 908, 919, 923, 928, 960, 970, 971, 982, 994, 999, 1014, 1024, 1047, 1048, 1075, 1080, 1086, 1102, 1104, 1123, 1126, 1138, 1150, 1166, 1173, 1180, 1186, 1190, 1196, 1212, 1213, 1225, 1249, 1256, 1261, 1276, 1278, 1286, 1293, 1310, 1317, 1319, 1326, 1347, 1350, 1358, 1359, 1364, 1372, 1375, 1381, 1384, 1389, 1391, 1395, 1397, 1401, 1406, 1408, 1408, 1410, 1424, 1429, 1460, 1480, 1488, 1489, 1493, 1494, 1494, 1501, 1504, 1505, 1509, 1512, 1514, 1514, 1516, 1524, 2904, 2962, 2986, 3004, 3007, 3010, 3012, 3020, 3023, 3026, 3027, 3028, 3030, 3030, 3031, 3035, 3036, 3038, 3056, 3064, 3068, 3072, 3074, 3075, 3086, 3087, 3093, 3099, 3103, 3106, 3107, 3108, 3111, 3132, 3545
Zero-point energy: 325.9 kcal/mol
Entropy at 298.15 K (vibrations below 60 cm^-1 counted as 60): 619.6 J/(mol K)
Rotational constants (GHz): 0.393, 0.194, 0.146

CC(C)[C@H]1CC[C@H]2C[C@H](Cl)CC[C@H]21, C12H21Cl:

Frequencies (harmonic, cm-1): 24, 85, 113, 132, 154, 174, 228, 247, 264, 294, 317, 341, 378, 400, 416, 448, 462, 510, 602, 634, 647, 728, 773, 793, 863, 874, 884, 916, 932, 935, 966, 976, 983, 998, 1026, 1051, 1055, 1076, 1081, 1116, 1118, 1160, 1174, 1182, 1189, 1206, 1240, 1242, 1256, 1282, 1289, 1304, 1312, 1324, 1334, 1341, 1348, 1351, 1365, 1368, 1384, 1389, 1404, 1407, 1409, 1421, 1482, 1487, 1494, 1496, 1499, 1507, 1512, 1515, 1519, 2974, 3014, 3019, 3025, 3026, 3029, 3035, 3044, 3045, 3049, 3072, 3084, 3087, 3092, 3095, 3100, 3102, 3104, 3112, 3114, 3118
Zero-point energy: 195.2 kcal/mol
Entropy at 298.15 K (vibrations below 60 cm^-1 counted as 60): 467.8 J/(mol K)
Rotational constants (GHz): 1.277, 0.418, 0.366

CC(C)[C@H]1CC[C@H]2C[C@H](Cl)CC[C@@H]21, C12H21Cl:

Frequencies (harmonic, cm-1): 42, 60, 94, 123, 140, 204, 226, 244, 257, 280, 300, 358, 360, 384, 433, 466, 492, 532, 561, 587, 608, 733, 777, 810, 846, 874, 896, 911, 929, 945, 955, 972, 979, 994, 1022, 1057, 1072, 1087, 1112, 1123, 1129, 1143, 1167, 1173, 1204, 1220, 1228, 1241, 1258, 1273, 1294, 1311, 1314, 1329, 1331, 1341, 1353, 1359, 1375, 1382, 1386, 1394, 1406, 1413, 1418, 1424, 1476, 1485, 1492, 1493, 1497, 1502, 1512, 1516, 1518, 2972, 2994, 3008, 3011, 3018, 3021, 3028, 3031, 3034, 3036, 3060, 3077, 3084, 3089, 3094, 3101, 3104, 3104, 3107, 3109, 3112
Zero-point energy: 195.0 kcal/mol
Entropy at 298.15 K (vibrations below 60 cm^-1 counted as 60): 473.5 J/(mol K)
Rotational constants (GHz): 1.354, 0.390, 0.359

CC(C)[C@H]1CC[C@H]2C[C@@H](Cl)CC[C@H]21, C12H21Cl:

Frequencies (harmonic, cm-1): 54, 81, 105, 141, 155, 198, 226, 252, 259, 274, 314, 340, 362, 373, 405, 453, 494, 524, 597, 621, 644, 740, 803, 815, 847, 855, 887, 893, 927, 932, 959, 974, 986, 1002, 1017, 1030, 1057, 1081, 1099, 1115, 1123, 1153, 1162, 1181, 1207, 1218, 1236, 1252, 1255, 1286, 1292, 1305, 1313, 1319, 1335, 1347, 1355, 1359, 1362, 1383, 1391, 1403, 1405, 1406, 1413, 1421, 1473, 1485, 1493, 1496, 1499, 1500, 1512, 1517, 1522, 2982, 3010, 3017, 3018, 3021, 3025, 3028, 3032, 3039, 3044, 3067, 3082, 3087, 3094, 3095, 3097, 3100, 3102, 3111, 3117, 3132
Zero-point energy: 195.2 kcal/mol
Entropy at 298.15 K (vibrations below 60 cm^-1 counted as 60): 467.9 J/(mol K)
Rotational constants (GHz): 1.339, 0.417, 0.387

CC(C)[C@H]1CC[C@H]2C[C@H](N(C)c3cccc4c3CC4)[C@H]21, C19H27N:

Frequencies (harmonic, cm-1): 18, 29, 44, 71, 102, 118, 152, 176, 192, 209, 221, 227, 240, 249, 262, 296, 312, 326, 348, 368, 384, 442, 445, 482, 484, 510, 545, 565, 582, 622, 643, 679, 713, 762, 769, 799, 803, 838, 848, 855, 877, 885, 905, 913, 924, 935, 955, 964, 972, 974, 978, 995, 1004, 1042, 1052, 1061, 1073, 1083, 1097, 1099, 1107, 1136, 1146, 1155, 1163, 1184, 1188, 1194, 1198, 1209, 1210, 1220, 1228, 1229, 1242, 1262, 1265, 1271, 1289, 1296, 1311, 1328, 1338, 1344, 1350, 1358, 1364, 1366, 1399, 1404, 1421, 1424, 1461, 1468, 1473, 1480, 1491, 1491, 1495, 1500, 1501, 1506, 1511, 1520, 1524, 1532, 1624, 1651, 2982, 2987, 3016, 3019, 3023, 3027, 3036, 3044, 3054, 3063, 3081, 3086, 3087, 3091, 3094, 3097, 3099, 3101, 3107, 3114, 3115, 3118, 3143, 3154, 3177, 3204, 3217
Zero-point energy: 264.0 kcal/mol
Entropy at 298.15 K (vibrations below 60 cm^-1 counted as 60): 575.4 J/(mol K)
Rotational constants (GHz): 0.553, 0.239, 0.199

CC(C)[C@H]1CC[C@H]2C[C@@H](N(C)c3cccc4c3CC4)[C@@H]21, C19H27N:

Frequencies (harmonic, cm-1): 26, 26, 45, 80, 92, 116, 134, 158, 192, 204, 211, 219, 233, 236, 261, 281, 311, 320, 354, 363, 374, 430, 442, 474, 482, 514, 517, 555, 565, 616, 621, 654, 710, 718, 760, 768, 799, 830, 849, 858, 872, 878, 915, 919, 927, 940, 951, 969, 973, 975, 980, 1012, 1038, 1042, 1057, 1063, 1074, 1096, 1098, 1118, 1134, 1143, 1147, 1158, 1164, 1178, 1193, 1197, 1205, 1211, 1216, 1222, 1227, 1233, 1245, 1256, 1272, 1276, 1282, 1301, 1310, 1313, 1322, 1352, 1355, 1367, 1385, 1403, 1408, 1415, 1420, 1445, 1463, 1469, 1475, 1487, 1489, 1492, 1494, 1497, 1500, 1509, 1511, 1514, 1526, 1530, 1624, 1652, 2967, 2988, 2990, 3002, 3010, 3022, 3026, 3043, 3045, 3055, 3062, 3070, 3084, 3091, 3092, 3092, 3098, 3110, 3110, 3112, 3117, 3130, 3147, 3160, 3177, 3205, 3217
Zero-point energy: 263.8 kcal/mol
Entropy at 298.15 K (vibrations below 60 cm^-1 counted as 60): 580.3 J/(mol K)
Rotational constants (GHz): 0.514, 0.250, 0.219